**Car of single atoms of S, S26, calculated**

Start (Å):
S -7.53 0.04 0.07
S -5.29 -0.04 -0.05
S -3.08 -0.05 0.04
S -0.90 0.00 -0.08
S 1.29 0.10 0.10
S 3.61 0.00 -0.01
S 5.75 -0.04 -0.04
S 7.57 0.44 -0.04
S 7.46 2.58 -0.03
S 5.68 3.02 0.00
S 3.65 3.26 -0.01
S 2.64 5.24 0.06
S 0.95 5.99 0.09
S -1.33 6.04 -0.03
S -3.18 5.42 -0.01
S -4.29 3.61 -0.01
S -6.14 2.99 0.02
S -7.50 2.27 -0.03
S -2.45 -2.28 -0.05
S -6.63 -2.17 -0.02
S -5.58 -3.97 -0.09
S -3.43 -4.07 -0.03
S 6.61 -2.26 -0.01
S 2.37 -2.25 0.01
S 3.46 -4.03 0.02
S 5.59 -4.11 -0.04

Relaxed: 2 S8, S6 and S4
Energy released: 22.5 eV, ±2%

Relaxed positions (Å):
S (-6.88, 1.05, -0.67); S (-5.66, -0.22, 0.05); S (-2.29, 0.38, 2.12); S (-0.97, 1.92, 2.23); S (0.76, 0.85, 2.79); S (2.27, 1.95, 2.31); S (6.40, 0.28, 1.20); S (6.75, -0.29, -0.58); S (5.22, 0.85, -1.91); S (4.00, 1.33, -0.47); S (0.54, 1.71, -1.24); S (1.11, 3.68, -1.42); S (-0.60, 4.46, -0.70); S (-0.94, 1.85, -2.65); S (-2.21, 3.40, -1.83); S (-3.37, 2.83, -0.40); S (-5.70, 2.12, 2.10); S (-6.91, 2.66, 0.73); S (-2.08, -0.33, 0.18); S (-3.55, -2.87, 1.53); S (-1.83, -3.50, 0.96); S (-0.68, -1.75, 0.28); S (5.64, -2.28, -0.62); S (2.96, -0.55, -0.08); S (2.70, -1.36, -1.84); S (4.60, -2.46, -2.25)

Heated to 2200 K, 1.5 ps at each temperature: S8, 2 S4 and 5 S2


**Heart of single atoms of Cl, Na and O, Na5Cl9O6**

Start (Å):
O -0.04 2.24 0.10
Cl 0.98 4.17 -0.01
Cl 2.74 5.29 0.02
Cl 5.06 5.08 0.07
Na 6.67 3.87 -0.04
Na 7.26 1.67 0.01
Cl 6.41 -0.38 0.06
Na 5.30 -2.05 0.00
Cl 3.45 -3.53 0.06
O 1.90 -5.01 -0.05
Cl 0.52 -6.69 0.06
Na -1.96 -5.02 0.00
O -3.52 -3.67 -0.05
Na -5.13 -2.07 0.11
O -6.47 -0.33 -0.07
Cl -7.12 1.68 0.03
Cl -6.70 3.74 0.00
O -5.08 5.12 0.02
Cl -2.84 5.32 0.04
O -1.07 4.20 -0.01

Relaxed: Na5Cl9O6
Energy released: 385 kcal/mol, ±2%

Relaxed positions (Å):
O (-0.68, 3.60, 1.72); Cl (1.90, 4.95, -0.94); Cl (2.80, 6.04, 0.66); Cl (3.79, 7.53, 2.42); Na (2.37, 8.66, 0.76); Na (0.65, 2.54, -0.01); Cl (1.51, 0.17, 0.45); Na (1.61, -2.41, 0.24); Cl (2.02, -4.93, -0.18); O (-0.83, -7.21, 0.01); Cl (0.45, -8.10, 0.11); Na (-0.47, -4.84, 0.30); O (-0.69, -2.65, 0.55); Na (-1.12, -0.46, 0.67); O (-3.56, -0.92, 0.90); Cl (-4.54, 0.03, 1.67); Cl (-1.97, 2.03, 0.22); O (-1.59, 3.58, -4.10); Cl (-1.36, 3.04, -2.75); O (0.06, 2.95, -2.34)

Heated to 2200 K, 1.5 ps at each temperature: Na5Cl4O2, ClO2, Cl2 and 2 ClO


**Spiral of single atoms of H, O and S, H10S9O9**

Start (Å):
H -1.34 -0.13 0.02
O -1.08 -1.47 -0.03
H 0.19 -1.92 0.00
O 1.51 -1.69 -0.00
S 2.47 -0.80 -0.04
S 2.53 0.49 -0.03
H 2.08 1.82 0.04
O 1.38 2.71 0.06
H 0.08 3.24 -0.03
O -1.20 3.08 0.06
S -2.52 2.60 -0.04
S -3.33 1.54 0.07
O -3.84 0.22 0.11
O -3.88 -1.10 0.08
O -3.44 -2.30 0.08
S -2.62 -3.47 -0.01
H -1.52 -4.20 0.06
H -0.24 -4.36 -0.02
S 1.34 -4.40 -0.04
S 2.39 -4.04 -0.04
H 3.60 -3.25 -0.06
H 4.52 -2.32 -0.00
S 4.95 -1.12 -0.08
H 5.08 0.32 0.08
H 5.08 1.48 0.04
S 4.73 2.78 -0.02
O 3.71 3.92 -0.11
O 2.82 4.86 -0.03

Relaxed: S2O2, 2 H2O, S2O, SO2 (sulfur dioxide), HS2 and 4 other small pieces
Energy released: 111.2 eV, ±2%


**Star of single atoms of Li, Li20**

Start (Å):
Li (-0.44, 3.90, -0.09); Li (-0.87, 2.45, 0.07); Li (-1.42, 1.00, -0.00); Li (-1.96, -0.40, 0.01); Li (-2.43, -1.88, 0.05); Li (-2.86, -3.44, -0.00); Li (-1.38, -3.07, 0.08); Li (-0.18, -2.12, -0.01); Li (1.12, -1.30, -0.02); Li (2.35, -0.32, 0.07); Li (3.58, 0.47, 0.04); Li (4.83, 1.52, -0.16); Li (2.30, 1.65, 0.05); Li (0.75, 1.64, 0.06); Li (-2.42, 1.68, -0.02); Li (-3.93, 1.59, 0.02); Li (-3.70, 0.51, 0.03); Li (1.47, -3.08, -0.03); Li (2.79, -3.84, -0.05); Li (2.24, -2.03, 0.03)

Relaxed: Li20
Energy released: 1301 kcal/mol, ±2%

Heated to 2200 K, 1.5 ps at each temperature: Li12, 2 Li2 and 4 Li